# Calculated geometry (isolated molecules, Å, at the energy minimum)

## Fc1ccc(/C=C\C=N/c2ccc(Cl)cc2)cc1, C15H11ClFN

29
Fc1ccc(/C=C\C=N/c2ccc(Cl)cc2)cc1 C15H11ClFN
C 4.53 0.72 1.67
H 2.89 0.77 3.07
H -5.66 0.96 -1.37
C -3.71 -1.68 -0.53
C 2.78 -0.64 -0.01
C 3.23 0.46 2.09
C 4.95 0.28 0.42
C -1.06 0.99 -0.92
H -3.44 2.06 -1.45
H -0.95 -0.38 1.45
Cl 6.57 0.59 -0.09
N 1.04 -0.48 1.72
F -6.03 -1.53 -0.78
H -3.80 -2.73 -0.30
H -0.97 1.77 -1.68
C -2.46 -1.06 -0.57
H -1.58 -1.65 -0.38
C 0.01 0.78 -0.13
C -4.76 0.41 -1.15
C 2.34 -0.20 1.24
C -2.35 0.30 -0.87
C 4.08 -0.40 -0.42
H 5.22 1.24 2.32
C 0.02 -0.09 1.05
H 0.92 1.34 -0.33
H 4.43 -0.74 -1.39
C -4.83 -0.93 -0.81
H 2.09 -1.17 -0.66
C -3.51 1.01 -1.19

Rotational constants (GHz): 1.475, 0.110, 0.109

## Fc1ccc(/N=C/C=C/[C@H]2CO2)cc1, C11H10FNO

24
Fc1ccc(/N=C/C=C/[C@H]2CO2)cc1 C11H10FNO
H -1.35 -2.51 -3.62
C 0.88 0.35 4.05
H -0.30 -1.96 -1.44
C -0.98 -0.57 -4.43
H 0.33 1.19 6.02
H -0.48 1.41 -5.06
N 0.80 0.44 -0.79
H 1.83 0.86 4.05
C 0.00 0.54 5.22
C 0.87 0.38 1.58
H 1.80 0.94 1.55
H -0.62 -0.55 2.75
C -0.94 -1.53 -3.43
H -0.68 -0.50 0.32
C 0.15 1.00 -3.04
C 0.18 0.06 -2.00
H 0.60 1.97 -2.87
C -0.36 -1.21 -2.21
C 0.26 0.06 0.30
F -1.55 -0.88 -5.61
H -1.07 0.43 5.10
C 0.31 0.02 2.74
C -0.44 0.69 -4.25
O 0.75 -0.66 5.06

Rotational constants (GHz): 3.131, 0.189, 0.182